Effects of one substituent (computed, gas phase, 298.15 K, from a machine-learned potential, ±1.9 kJ/mol):

Bond dissociation enthalpy:

substituent: molecule | product | bond dissociation enthalpy (kJ/mol)
- trifluoromethyl: O=C(O)N1CCOC(C(F)(F)F)C1 | O=C(O)N1C[CH]OC(C(F)(F)F)C1 + [H] | 411.0
- ethynyl: C#CC1CN(C(=O)O)CCO1 | C#CC1CN(C(=O)O)C[CH]O1 + [H] | 409.4
- acetyl: CC(=O)C1CN(C(=O)O)CCO1 | CC(=O)C1CN(C(=O)O)C[CH]O1 + [H] | 411.4
- chloro: O=C(O)N1CCOC(Cl)C1 | O=C(O)N1C[CH]OC(Cl)C1 + [H] | 420.5
- amino: NC1CN(C(=O)O)CCO1 | NC1CN(C(=O)O)C[CH]O1 + [H] | 406.8
- methylsulfonyl: CS(=O)(=O)C1CN(C(=O)O)CCO1 | CS(=O)(=O)C1CN(C(=O)O)C[CH]O1 + [H] | 413.2
- isopropyl: CC(C)C1CN(C(=O)O)CCO1 | CC(C)C1CN(C(=O)O)C[CH]O1 + [H] | 408.2
- cyano: N#CC1CN(C(=O)O)CCO1 | N#CC1CN(C(=O)O)C[CH]O1 + [H] | 413.8
- hydroxy: O=C(O)N1CCOC(O)C1 | O=C(O)N1C[CH]OC(O)C1 + [H] | 408.7
- methoxy: COC1CN(C(=O)O)CCO1 | COC1CN(C(=O)O)C[CH]O1 + [H] | 407.9
- mercapto: O=C(O)N1CCOC(S)C1 | O=C(O)N1C[CH]OC(S)C1 + [H] | 409.0
- formyl: O=CC1CN(C(=O)O)CCO1 | O=CC1CN(C(=O)O)C[CH]O1 + [H] | 410.0
- methoxycarbonyl: COC(=O)C1CN(C(=O)O)CCO1 | COC(=O)C1CN(C(=O)O)C[CH]O1 + [H] | 405.5
- H: O=C(O)N1CCOCC1 | O=C(O)N1C[CH]OCC1 + [H] | 407.1
- methyl: CC1CN(C(=O)O)CCO1 | CC1CN(C(=O)O)C[CH]O1 + [H] | 407.1
- carbamoyl: NC(=O)C1CN(C(=O)O)CCO1 | NC(=O)C1CN(C(=O)O)C[CH]O1 + [H] | 411.3
- carboxy: O=C(O)C1CN(C(=O)O)CCO1 | O=C(O)C1CN(C(=O)O)C[CH]O1 + [H] | 413.5
- methylthio: CSC1CN(C(=O)O)CCO1 | CSC1CN(C(=O)O)C[CH]O1 + [H] | 411.7
- benzyl: O=C(O)N1CCOC(Cc2ccccc2)C1 | O=C(O)N1C[CH]OC(Cc2ccccc2)C1 + [H] | 409.4
- vinyl: C=CC1CN(C(=O)O)CCO1 | C=CC1CN(C(=O)O)C[CH]O1 + [H] | 407.9
- ethyl: CCC1CN(C(=O)O)CCO1 | CCC1CN(C(=O)O)C[CH]O1 + [H] | 407.2
- fluoro: O=C(O)N1CCOC(F)C1 | O=C(O)N1C[CH]OC(F)C1 + [H] | 412.6
- acetoxy: CC(=O)OC1CN(C(=O)O)CCO1 | CC(=O)OC1CN(C(=O)O)C[CH]O1 + [H] | 415.5
- phenyl: O=C(O)N1CCOC(c2ccccc2)C1 | O=C(O)N1C[CH]OC(c2ccccc2)C1 + [H] | 411.5
- cyclopropyl: O=C(O)N1CCOC(C2CC2)C1 | O=C(O)N1C[CH]OC(C2CC2)C1 + [H] | 406.7
- tert-butyl: CC(C)(C)C1CN(C(=O)O)CCO1 | CC(C)(C)C1CN(C(=O)O)C[CH]O1 + [H] | 407.0
- nitro: O=C(O)N1CCOC([N+](=O)[O-])C1 | O=C(O)N1C[CH]OC([N+](=O)[O-])C1 + [H] | 422.1
- dimethylamino: CN(C)C1CN(C(=O)O)CCO1 | CN(C)C1CN(C(=O)O)C[CH]O1 + [H] | 406.2
- bromo: O=C(O)N1CCOC(Br)C1 | O=C(O)N1C[CH]OC(Br)C1 + [H] | 415.2
- acetamido: CC(=O)NC1CN(C(=O)O)CCO1 | CC(=O)NC1CN(C(=O)O)C[CH]O1 + [H] | 411.6
- hydroxymethyl: O=C(O)N1CCOC(CO)C1 | O=C(O)N1C[CH]OC(CO)C1 + [H] | 409.4
- aminomethyl: NCC1CN(C(=O)O)CCO1 | NCC1CN(C(=O)O)C[CH]O1 + [H] | 408.1

substituent: molecule | product | bond dissociation enthalpy (kJ/mol)
- fluoro: CC(CF)CCO | CC([CH]CO)CF + [H] | 412.9
- phenyl: CC(CCO)Cc1ccccc1 | CC([CH]CO)Cc1ccccc1 + [H] | 417.2
- tert-butyl: CC(CCO)CC(C)(C)C | CC([CH]CO)CC(C)(C)C + [H] | 415.9
- vinyl: C=CCC(C)CCO | C=CCC(C)[CH]CO + [H] | 416.5
- cyano: CC(CC#N)CCO | CC([CH]CO)CC#N + [H] | 417.9
- ethynyl: C#CCC(C)CCO | C#CCC(C)[CH]CO + [H] | 417.5
- aminomethyl: CC(CCN)CCO | CC([CH]CO)CCN + [H] | 412.7
- carboxy: CC(CCO)CC(=O)O | CC([CH]CO)CC(=O)O + [H] | 408.0
- hydroxymethyl: CC(CCO)CCO | CC([CH]CO)CCO + [H] | 407.5
- trifluoromethyl: CC(CCO)CC(F)(F)F | CC([CH]CO)CC(F)(F)F + [H] | 417.9
- acetyl: CC(=O)CC(C)CCO | CC(=O)CC(C)[CH]CO + [H] | 414.9
- methyl: CCC(C)CCO | CCC(C)[CH]CO + [H] | 412.1
- benzyl: CC(CCO)CCc1ccccc1 | CC([CH]CO)CCc1ccccc1 + [H] | 412.4
- acetamido: CC(=O)NCC(C)CCO | CC(=O)NCC(C)[CH]CO + [H] | 413.3
- mercapto: CC(CS)CCO | CC([CH]CO)CS + [H] | 416.3
- cyclopropyl: CC(CCO)CC1CC1 | CC([CH]CO)CC1CC1 + [H] | 412.7
- ethyl: CCCC(C)CCO | CCCC(C)[CH]CO + [H] | 415.4
- methylthio: CSCC(C)CCO | CSCC(C)[CH]CO + [H] | 417.2
- bromo: CC(CBr)CCO | CC([CH]CO)CBr + [H] | 416.4
- amino: CC(CN)CCO | CC([CH]CO)CN + [H] | 411.7
- hydroxy: CC(CO)CCO | CC([CH]CO)CO + [H] | 411.7
- methylsulfonyl: CC(CCO)CS(C)(=O)=O | CC([CH]CO)CS(C)(=O)=O + [H] | 411.6
- chloro: CC(CCl)CCO | CC([CH]CO)CCl + [H] | 419.6
- acetoxy: CC(=O)OCC(C)CCO | CC(=O)OCC(C)[CH]CO + [H] | 411.2
- H: CC(C)CCO | CC(C)[CH]CO + [H] | 415.6
- carbamoyl: CC(CCO)CC(N)=O | CC([CH]CO)CC(N)=O + [H] | 415.8
- isopropyl: CC(C)CC(C)CCO | CC(C)CC(C)[CH]CO + [H] | 413.8
- methoxy: COCC(C)CCO | COCC(C)[CH]CO + [H] | 412.1
- dimethylamino: CC(CCO)CN(C)C | CC([CH]CO)CN(C)C + [H] | 425.1
- methoxycarbonyl: COC(=O)CC(C)CCO | COC(=O)CC(C)[CH]CO + [H] | 420.1
- nitro: CC(CCO)C[N+](=O)[O-] | CC([CH]CO)C[N+](=O)[O-] + [H] | 413.0
- formyl: CC(CC=O)CCO | CC([CH]CO)CC=O + [H] | 420.2

Deprotonation enthalpy:

substituent: molecule | product | deprotonation enthalpy (kJ/mol)
- methoxycarbonyl: CCCCC(=O)OC | CCC[CH-]C(=O)OC | 1554.0
- nitro: CCCC[N+](=O)[O-] | CCC[CH-][N+](=O)[O-] | 1489.6
- carboxy: CCCCC(=O)O | CCC[CH-]C(=O)O | 1542.1
- carbamoyl: CCCCC(N)=O | CCC[CH-]C(N)=O | 1567.8
- formyl: CCCCC=O | CCC[CH-]C=O | 1521.9
- cyano: CCCCC#N | CCC[CH-]C#N | 1569.7
- methylsulfonyl: CCCCS(C)(=O)=O | CCC[CH-]S(C)(=O)=O | 1543.2
- acetyl: CCCCC(C)=O | CCC[CH-]C(C)=O | 1533.9